## Conformers (computed, gas phase, atoms numbered as in the SMILES, hydrogens last, ±0.4 kJ/mol)

### C1CC[C@@H]2OOC[C@]23CCCOCC[C@H]3C1

| conformer | shape | relative energy (kJ/mol) |
| --- | --- | --- |
| 1 | differs in other angles | 0.0 |
| 2 | differs in other angles | 7.0 |
| 3 | differs in other angles | 10.0 |
| 4 | differs in other angles | 15.7 |
| 5 | differs in other angles | 17.7 |

### C1CC[C@@H]2S[C@@H](CC3CC[C@@H]4CC[C@H]4CC3)CC[C@H]2C1

| conformer | shape | relative energy (kJ/mol) |
| --- | --- | --- |
| 1 | S5-C6-C7-C8 -66°; C6-C7-C8-C9 165°; S5 on C4 equatorial; C18 on C19 equatorial; C3 on C4 equatorial; C7 on C6 axial; C20 on C19 equatorial | 0.0 |
| 2 | S5-C6-C7-C8 178°; C6-C7-C8-C9 57°; S5 on C4 equatorial; C18 on C19 equatorial; C3 on C4 equatorial; C7 on C6 axial; C20 on C19 equatorial | 2.2 |
| 3 | S5-C6-C7-C8 -60°; C6-C7-C8-C9 -47°; S5 on C4 equatorial; C18 on C19 equatorial; C3 on C4 equatorial; C7 on C6 axial; C20 on C19 equatorial | 10.1 |
| 4 | S5-C6-C7-C8 -79°; C6-C7-C8-C9 82°; S5 on C4 equatorial; C18 on C19 equatorial; C3 on C4 equatorial; C7 on C6 axial; C20 on C19 equatorial | 13.5 |
| 5 | S5-C6-C7-C8 73°; C6-C7-C8-C9 156°; S5 on C4 equatorial; C18 on C19 equatorial; C3 on C4 equatorial; C7 on C6 axial; C20 on C19 equatorial | 21.4 |

### C1CC[C@@H]2S[C@@H](CC3CC[C@H]4CC[C@@H]4CC3)CC[C@@H]2C1

| conformer | shape | relative energy (kJ/mol) |
| --- | --- | --- |
| 1 | S5-C6-C7-C8 -54°; C6-C7-C8-C9 179°; S5 on C4 equatorial; C18 on C19 axial; C3 on C4 axial; C7 on C6 equatorial; C20 on C19 equatorial | 0.0 |
| 2 | S5-C6-C7-C8 178°; C6-C7-C8-C9 61°; S5 on C4 equatorial; C18 on C19 axial; C3 on C4 axial; C7 on C6 equatorial; C20 on C19 equatorial | 3.9 |
| 3 | S5-C6-C7-C8 68°; C6-C7-C8-C9 91°; S5 on C4 equatorial; C18 on C19 axial; C3 on C4 axial; C7 on C6 equatorial; C20 on C19 equatorial | 10.0 |
| 4 | S5-C6-C7-C8 -80°; C6-C7-C8-C9 -55°; S5 on C4 equatorial; C18 on C19 axial; C3 on C4 axial; C7 on C6 equatorial; C20 on C19 equatorial | 10.3 |
| 5 | S5-C6-C7-C8 34°; C6-C7-C8-C9 64°; S5 on C4 equatorial; C18 on C19 axial; C3 on C4 axial; C7 on C6 equatorial; C20 on C19 equatorial | 16.8 |

### C1CC[C@@H]2S[C@@H](/N=N/[C@@H]3CSCS3)CC[C@H]2C1

| conformer | shape | relative energy (kJ/mol) |
| --- | --- | --- |
| 1 | S5-C6-N7-N8 -113°; N7-N8-C9-C10 -128°; S5 on C4 equatorial; C15 on C16 equatorial; C3 on C4 equatorial; N7 on C6 axial; C17 on C16 equatorial | 0.0 |
| 2 | S5-C6-N7-N8 -116°; N7-N8-C9-C10 142°; S5 on C4 equatorial; C15 on C16 equatorial; C3 on C4 equatorial; N7 on C6 axial; C17 on C16 equatorial | 4.4 |
| 3 | S5-C6-N7-N8 121°; N7-N8-C9-C10 -133°; S5 on C4 equatorial; C15 on C16 equatorial; C3 on C4 equatorial; N7 on C6 axial; C17 on C16 equatorial | 6.3 |
| 4 | S5-C6-N7-N8 21°; N7-N8-C9-C10 -114°; S5 on C4 equatorial; C15 on C16 equatorial; C3 on C4 equatorial; N7 on C6 axial; C17 on C16 equatorial | 11.8 |
| 5 | S5-C6-N7-N8 -111°; N7-N8-C9-C10 49°; S5 on C4 equatorial; C15 on C16 equatorial; C3 on C4 equatorial; N7 on C6 axial; C17 on C16 equatorial | 15.1 |